Reaction enthalpies from bond strengths (computed, gas phase, 298.15 K, bond dissociation enthalpies in kJ/mol, from a machine-learned potential, ±2 kJ/mol)

CC(C)(C)C(N)C(=O)OCF + hydrogen peroxide (OO) → CC(C)(C)C(N)O + O=C(O)OCF; broken C-C in CC(C)(C)C(N)C(=O)OCF 362, O-O in hydrogen peroxide (OO) 210; formed C-O in CC(C)(C)C(N)O 394, C-O in O=C(O)OCF 468; ΔH 572 - 862 = -290 kJ/mol

CC(C)(C)C(N)C(=O)OCS + methane (C) → CC(=O)OCS + CC(C)(C)CN; broken C-C in CC(C)(C)C(N)C(=O)OCS 365, C-H in methane (C) 438; formed C-C in CC(=O)OCS 399, C-H in CC(C)(C)CN 388; ΔH 803 - 787 = 16 kJ/mol

CC(C)(C)C(N)C(=O)OCS(C)(=O)=O + methane (C) → CC(N)C(=O)OCS(C)(=O)=O + isobutane (CC(C)C); broken C-C in CC(C)(C)C(N)C(=O)OCS(C)(=O)=O 275, C-H in methane (C) 438; formed C-C in CC(N)C(=O)OCS(C)(=O)=O 294, C-H in isobutane (CC(C)C) 405; ΔH 713 - 699 = 14 kJ/mol